**Electron affinities of radicals, computed (gas phase, 298.15 K, ±0.5 kcal/mol)**

{"radical": "N#C[CH]Nc1cccc(N)c1", "anion": "N#C[CH-]Nc1cccc(N)c1", "electron_affinity_kcal_per_mol": 32.1}
{"radical": "N#CC[N]c1cccc(N)c1", "anion": "N#CC[N-]c1cccc(N)c1", "electron_affinity_kcal_per_mol": 50.3}
{"radical": "N#CCNc1cccc([NH])c1", "anion": "N#CCNc1cccc([NH-])c1", "electron_affinity_kcal_per_mol": 43.9}
{"radical": "[N-]=[N+]=NC(=O)c1ccc(C([O])=O)cc1", "anion": "[N-]=[N+]=NC(=O)c1ccc(C(=O)[O-])cc1", "electron_affinity_kcal_per_mol": 91.8}